# Electron affinities of radicals, calculated (gas phase, 298.15 K, ±0.02 eV)

radical	anion	electron affinity (eV)
C=CC[N]c1cccc(C(=O)O)c1	C=CC[N-]c1cccc(C(=O)O)c1	2.054
[CH2]C(=O)OC1CC(=O)N(C)C1	[CH2-]C(=O)OC1CC(=O)N(C)C1	2.112
C=CCNc1cccc(C([O])=O)c1	C=CCNc1cccc(C(=O)[O-])c1	3.534